# Calculated electron affinities of radicals (gas phase, 298.15 K, from a machine-learned potential, ±2 kJ/mol)

| radical | anion | electron affinity (kJ/mol) |
| --- | --- | --- |
| C=C[C](c1cncn1CS(=O)(=O)NP(C)CCCO)S(=O)(=O)NC | C=C[C-](c1cncn1CS(=O)(=O)NP(C)CCCO)S(=O)(=O)NC | 283.2 |
| C=CC(c1cncn1[CH]S(=O)(=O)NP(C)CCCO)S(=O)(=O)NC | C=CC(c1cncn1[CH-]S(=O)(=O)NP(C)CCCO)S(=O)(=O)NC | 271.0 |
| C=CC(c1cncn1CS(=O)(=O)[N]P(C)CCCO)S(=O)(=O)NC | C=CC(c1cncn1CS(=O)(=O)[N-]P(C)CCCO)S(=O)(=O)NC | 330.0 |
| C=CC(c1cncn1CS(=O)(=O)NP(C)CCCO)S(=O)(=O)[N]C | C=CC(c1cncn1CS(=O)(=O)NP(C)CCCO)S(=O)(=O)[N-]C | 351.4 |
| [NH]C(=O)CCl | [NH-]C(=O)CCl | 307.6 |
| NC(=O)[CH]Cl | NC(=O)[CH-]Cl | 168.5 |
| [C]#CC1CCC(F)(C(=O)c2cnc(Cl)cn2)C1 | [C-]#CC1CCC(F)(C(=O)c2cnc(Cl)cn2)C1 | 325.0 |
| C=CCC(C)=CB([O])O | C=CCC(C)=CB([O-])O | 301.0 |
| [C]#CCC(CCN)=NC | [C-]#CCC(CCN)=NC | 320.1 |
| C#CCC(CC[NH])=NC | C#CCC(CC[NH-])=NC | 119.8 |
| N#C[CH]NC(=O)NCC(=O)O | N#C[CH-]NC(=O)NCC(=O)O | 164.4 |
| N#CC[N]C(=O)NCC(=O)O | N#CC[N-]C(=O)NCC(=O)O | 375.0 |
| N#CCNC(=O)[N]CC(=O)O | N#CCNC(=O)[N-]CC(=O)O | 368.8 |
| N#CCNC(=O)N[CH]C(=O)O | N#CCNC(=O)N[CH-]C(=O)O | 222.0 |
| N#CCNC(=O)NCC([O])=O | N#CCNC(=O)NCC(=O)[O-] | 408.4 |
| CC(C[NH])c1cc(F)c2ccccc2c1 | CC(C[NH-])c1cc(F)c2ccccc2c1 | 112.9 |
| [CH2]C(=O)NC(F)CCCO | [CH2-]C(=O)NC(F)CCCO | 217.7 |
| CC(=O)[N]C(F)CCCO | CC(=O)[N-]C(F)CCCO | 345.3 |
| CC(CCC[O])OC(=O)CBr | CC(CCC[O-])OC(=O)CBr | 231.8 |
| CC(CCCO)OC(=O)[CH]Br | CC(CCCO)OC(=O)[CH-]Br | 210.0 |